**Computed bonds broken and formed (isolated molecules, 298.15 K, bond dissociation enthalpies in kcal/mol, ±0.6 kcal/mol)**

CC(=O)c1nc([N+](=O)[O-])co1 + methane, C → acetone, CC(C)=O + O=[N+]([O-])c1cocn1: ΔH 4.0 kcal/mol
  broken: C-C in CC(=O)c1nc([N+](=O)[O-])co1 104.0, C-H in methane, C 104.7
  formed: C-C in acetone, CC(C)=O 84.2, C-H in O=[N+]([O-])c1cocn1 120.5

CC(=O)c1ncco1 + water, O → Oc1ncco1 + acetaldehyde, CC=O: ΔH 11.1 kcal/mol
  broken: C-C in CC(=O)c1ncco1 103.4, O-H in water, O 118.6
  formed: C-O in Oc1ncco1 121.8, C-H in acetaldehyde, CC=O 89.1

CC(C)(C)c1coc(-c2ccccc2)n1 + hydrogen peroxide, OO → phenol, Oc1ccccc1 + CC(C)(C)c1coc(O)n1: ΔH -54.9 kcal/mol
  broken: C-C in CC(C)(C)c1coc(-c2ccccc2)n1 127.6, O-O in hydrogen peroxide, OO 50.1
  formed: C-O in phenol, Oc1ccccc1 111.3, C-O in CC(C)(C)c1coc(O)n1 121.3

CC(C)(C)c1coc(C(=O)O)n1 + chloromethane, CCl → ethane, CC + CC(C)(Cl)c1coc(C(=O)O)n1: ΔH -1.6 kcal/mol
  broken: C-C in CC(C)(C)c1coc(C(=O)O)n1 77.7, C-Cl in chloromethane, CCl 83.6
  formed: C-C in ethane, CC 90.0, C-Cl in CC(C)(Cl)c1coc(C(=O)O)n1 72.9